## Geometry, calculated (isolated molecules, Å, at the energy minimum)

27
C11H11N3O2
H 3.02 0.02 0.97
H -3.19 -0.48 1.37
N -0.69 1.86 -1.39
C -2.16 -0.76 1.25
O 2.31 -2.98 0.92
H 2.61 -0.35 -0.70
H 0.32 3.64 -0.72
C 1.97 -1.83 0.73
C -0.21 0.84 -2.16
C 2.94 -0.79 0.25
C 0.36 2.72 -1.28
N 1.40 2.28 -1.94
C 0.54 -1.43 0.94
C -0.40 -2.41 1.27
H 3.91 -1.25 0.12
H -0.79 -0.02 -2.42
C -1.89 1.87 -0.59
N 1.03 1.06 -2.51
C -1.73 -2.07 1.44
H -0.05 -3.42 1.40
C 0.12 -0.11 0.77
H -2.60 1.17 -1.05
H 0.83 0.68 0.53
C -1.22 0.21 0.92
H -2.45 -2.83 1.70
O -1.64 1.52 0.75
H -2.31 2.87 -0.57

Structure: CC(=O)c1cccc(OCn2cnnc2)c1

17
C7H6N2O2
H -0.97 1.62 -1.64
C -0.69 0.75 0.32
C -0.13 -0.51 2.44
N 0.83 -1.12 0.37
H -1.36 1.41 0.85
C -0.87 0.20 3.28
H -0.90 -0.04 4.33
H -1.46 1.05 2.96
O 0.19 0.82 -3.82
C 0.69 0.00 -3.09
C -0.49 0.87 -1.03
H 1.78 -1.46 -2.71
N 1.01 -0.99 -0.94
C -0.01 -0.27 1.00
H 0.46 -1.35 2.80
O 1.53 -0.94 -3.50
C 0.39 -0.04 -1.62

Structure: C=Cc1ccc(C(=O)O)nn1